Conformers, computed (gas phase, atoms numbered as in the SMILES, hydrogens last, machine-learned potential, ±0.4 kJ/mol):

CC(C)c1ccc2cc[nH]c2c1:

| conformer | shape | energy above the lowest (kJ/mol) |
| --- | --- | --- |
| 1 | C1-C2-C4-C5 62° | 0.00 |
| 2 | C1-C2-C4-C5 -118° | 1.10 |

C[S@](=O)[C@H]1CCC=C1C(F)F:

| conformer | shape | energy above the lowest (kJ/mol) |
| --- | --- | --- |
| 1 | C1-S2-C4-C5 -58°; C7-C8-C9-F10 -2° | 0.00 |
| 2 | C1-S2-C4-C5 76°; C7-C8-C9-F10 -12° | 2.46 |
| 3 | C1-S2-C4-C5 154°; C7-C8-C9-F10 -138° | 4.88 |
| 4 | C1-S2-C4-C5 158°; C7-C8-C9-F10 -121° | 9.33 |

C[S@](=O)[C@@H]1CCC=C1C(F)F:

| conformer | shape | energy above the lowest (kJ/mol) |
| --- | --- | --- |
| 1 | C1-S2-C4-C5 -83°; C7-C8-C9-F10 123° | 0.00 |
| 2 | C1-S2-C4-C5 66°; C7-C8-C9-F10 130° | 4.72 |
| 3 | C1-S2-C4-C5 -155°; C7-C8-C9-F10 5° | 8.62 |
| 4 | C1-S2-C4-C5 -179°; C7-C8-C9-F10 -93° | 9.10 |

CO[C@](C)(O)c1ccc(F)cc1:

| conformer | shape | energy above the lowest (kJ/mol) |
| --- | --- | --- |
| 1 | C1-O2-C3-C4 179°; O2-C3-O5-H19 65°; O2-C3-C6-C7 -45° | 0.00 |
| 2 | C1-O2-C3-C4 53°; O2-C3-O5-H19 -63°; O2-C3-C6-C7 -20° | 3.21 |
| 3 | C1-O2-C3-C4 169°; O2-C3-O5-H19 -80°; O2-C3-C6-C7 -30° | 6.95 |
| 4 | C1-O2-C3-C4 64°; O2-C3-O5-H19 92°; O2-C3-C6-C7 -39° | 16.85 |
| 5 | C1-O2-C3-C4 -63°; O2-C3-O5-H19 48°; O2-C3-C6-C7 -125° | 16.87 |

CC(C)(C)C[C@](N)(C#N)CC(=O)O:

| conformer | shape | energy above the lowest (kJ/mol) |
| --- | --- | --- |
| 1 | C1-C2-C5-C6 -165°; C2-C5-C6-N7 -171°; C5-C6-N7-H25 -53°; C5-C6-C10-C11 -174°; C6-C10-C11-O12 3°; hydrogen bond N7-H···O12 2.16 Å | 0.00 |
| 2 | C1-C2-C5-C6 -166°; C2-C5-C6-N7 -174°; C5-C6-N7-H25 -165°; C5-C6-C10-C11 -56°; C6-C10-C11-O12 146°; hydrogen bond O13-H···N7 1.80 Å | 0.26 |
| 3 | C1-C2-C5-C6 45°; C2-C5-C6-N7 52°; C5-C6-N7-H25 -173°; C5-C6-C10-C11 -58°; C6-C10-C11-O12 142°; hydrogen bond O13-H···N7 1.81 Å | 2.32 |
| 4 | C1-C2-C5-C6 -48°; C2-C5-C6-N7 -45°; C5-C6-N7-H25 -173°; C5-C6-C10-C11 173°; C6-C10-C11-O12 18°; hydrogen bond N7-H···O12 2.15 Å | 2.79 |
| 5 | C1-C2-C5-C6 -76°; C2-C5-C6-N7 49°; C5-C6-N7-H25 52°; C5-C6-C10-C11 -69°; C6-C10-C11-O12 -6°; hydrogen bond N7-H···O12 2.22 Å | 4.00 |

CC(=O)C[C@H]1OC[C@H](/C=N/[C@H]2CCCCN2)[C@@H]2C[C@@]12C:

| conformer | shape | energy above the lowest (kJ/mol) |
| --- | --- | --- |
| 1 | C1-C2-C4-C5 175°; C2-C4-C5-O6 169°; C7-C8-C9-N10 19°; C9-N10-C11-C12 -103° | 0.00 |
| 2 | C1-C2-C4-C5 -103°; C2-C4-C5-O6 59°; C7-C8-C9-N10 16°; C9-N10-C11-C12 118° | 1.02 |
| 3 | C1-C2-C4-C5 -54°; C2-C4-C5-O6 -179°; C7-C8-C9-N10 14°; C9-N10-C11-C12 -110° | 2.19 |
| 4 | C1-C2-C4-C5 -54°; C2-C4-C5-O6 -180°; C7-C8-C9-N10 13°; C9-N10-C11-C12 117° | 2.51 |
| 5 | C1-C2-C4-C5 -57°; C2-C4-C5-O6 -175°; C7-C8-C9-N10 15°; C9-N10-C11-C12 114°; C4 on C5 axial; C9 on C8 axial; C18 on C17 equatorial; C18 on C19 equatorial; C20 on C19 axial; N10 on C11 equatorial | 8.01 |